# Reaction thermochemistry, computed (isolated molecules, 298.15 K, ±3 kJ/mol)

reaction: reaction enthalpy (kJ/mol)
Nc1ncc(Cl)cn1 + O[N+](=O)[O-] (nitric acid) = Nc1ncc(Cl)c([N+](=O)[O-])n1 + O (water): -96
Nc1ncc(Cl)cn1 + ClCl (chlorine) = Nc1ncc(Cl)c(Cl)n1 + Cl (hydrogen chloride): -123
CC(=O)C(C)(C)CN + C (methane) = CC(=O)C(C)(C)C + CN (methylamine): 25
CC(=O)C(C)(C)CN + ClCl (chlorine) = CC(=O)C(C)(CN)CCl + Cl (hydrogen chloride): -119
N#CCC=NCO + C (methane) = CC#N (acetonitrile) + CC=NCO: 0
N#CCC=NCO + ClCl (chlorine) = N#CC(Cl)C=NCO + Cl (hydrogen chloride): -91
C#Cc1cc2nc(C)nnc2cc1C(=O)O + CO (methanol) = C#Cc1cc2nc(C)nnc2cc1C(=O)OC + O (water): -22
C#Cc1cc2nc(C)nnc2cc1C(=O)O = C#Cc1ccc2nnc(C)nc2c1 + O=C=O (carbon dioxide): -40